# Heats of reaction, calculated (gas phase, 298.15 K, ±0.9 kcal/mol)

reaction	type	ΔH (kcal/mol)	Gibbs energy of reaction (kcal/mol)
C(=NC1CCNCCS1)n1nc2ncnnc2n1 + OO ⇌ O=S1CCNCCC1N=Cn1nc2ncnnc2n1 + O	oxidation of the sulfur atom with hydrogen peroxide	-49.3	-47.9
C(=NC1CCNCCS1)n1nc2ncnnc2n1 + ClCl ⇌ Clc1nnc2nn(C=NC3CCNCCS3)nc2n1 + Cl	chlorination of the aromatic ring	-28.5	-27.7
C(=NC1CCNCCS1)n1nc2ncnnc2n1 + [H][H] ⇌ c1nnc2nn(CNC3CCNCCS3)nc2n1	hydrogenation of the C=N bond	-25.9	-16.7
C(=NC1CCNCCS1)n1nc2ncnnc2n1 + ClCl ⇌ ClC1CC(N=Cn2nc3ncnnc3n2)SCCN1 + Cl	chlorination of a saturated carbon	-32.2	-31.6
C(=NC1CCNCCS1)n1nc2ncnnc2n1 + ClCl ⇌ ClC1CSC(N=Cn2nc3ncnnc3n2)CCN1 + Cl	chlorination of a saturated carbon	-34.7	-34.0
C(=NC1CCNCCS1)n1nc2ncnnc2n1 + O[N+](=O)[O-] ⇌ O=[N+]([O-])c1nnc2nn(C=NC3CCNCCS3)nc2n1 + O	nitration of the aromatic ring with nitric acid	-19.0	-17.8
C(=NC1CCSC1)c1ccccn1 + ClCl ⇌ ClC1SCCC1N=Cc1ccccn1 + Cl	chlorination of a saturated carbon	-28.7	-27.8
C(=NC1CCSC1)c1ccccn1 + [H][H] ⇌ c1ccc(CNC2CCSC2)nc1	hydrogenation of the C=N bond	-17.8	-8.3
C(=NC1CCSC1)c1ccccn1 + ClCl ⇌ ClC1CSCC1N=Cc1ccccn1 + Cl	chlorination of a saturated carbon	-30.4	-29.6
C(=NC1CCSC1)c1ccccn1 + O[N+](=O)[O-] ⇌ O=[N+]([O-])c1ccc(C=NC2CCSC2)nc1 + O	nitration of the aromatic ring with nitric acid	-27.9	-26.4
C(=NC1CCSC1)c1ccccn1 + ClCl ⇌ Clc1cccc(C=NC2CCSC2)n1 + Cl	chlorination of the aromatic ring	-30.5	-29.8
C(=NC1CCSC1)c1ccccn1 + O[N+](=O)[O-] ⇌ O=[N+]([O-])c1ccnc(C=NC2CCSC2)c1 + O	nitration of the aromatic ring with nitric acid	-27.7	-26.0
C(=NC1CCSC1)c1ccccn1 + OO ⇌ O=S1CCC(N=Cc2ccccn2)C1 + O	oxidation of the sulfur atom with hydrogen peroxide	-52.0	-50.3